## Conformers, computed (gas phase, atoms numbered as in the SMILES, hydrogens last, from a machine-learned potential, ±0.4 kJ/mol)

### CC[C@H]1C[C@H]2CCN[C@]2(Cl)[C@H]1[C@@H](O)F

conformer: shape | relative energy (kJ/mol)
1: C1-C2-C3-C4 63°; C9-C11-C12-O13 -168°; C11-C12-O13-H31 -172° | 0.00
2: C1-C2-C3-C4 158°; C9-C11-C12-O13 -157°; C11-C12-O13-H31 -174° | 11.07
3: C1-C2-C3-C4 62°; C9-C11-C12-O13 -64°; C11-C12-O13-H31 29° | 29.09
4: C1-C2-C3-C4 161°; C9-C11-C12-O13 -59°; C11-C12-O13-H31 24°; hydrogen bond O13-H···N8 2.29 Å | 34.15
5: C1-C2-C3-C4 62°; C9-C11-C12-O13 -50°; C11-C12-O13-H31 48°; hydrogen bond O13-H···N8 2.30 Å | 34.74

### CC[C@H]1C[C@H]2CCN[C@]2(Cl)[C@@H]1[C@@H](O)F

1: C1-C2-C3-C4 174°; C9-C11-C12-O13 -41°; C11-C12-O13-H31 54°; hydrogen bond O13-H···N8 2.02 Å | 0.00
2: C1-C2-C3-C4 -60°; C9-C11-C12-O13 -42°; C11-C12-O13-H31 54°; hydrogen bond O13-H···N8 2.00 Å | 4.50
3: C1-C2-C3-C4 172°; C9-C11-C12-O13 77°; C11-C12-O13-H31 -168° | 12.28
4: C1-C2-C3-C4 61°; C9-C11-C12-O13 178°; C11-C12-O13-H31 -175° | 12.70
5: C1-C2-C3-C4 -63°; C9-C11-C12-O13 177°; C11-C12-O13-H31 -175° | 19.46

### CC[C@H]1C[C@@H]2CCN[C@]2(Cl)[C@@H]1[C@H](O)F

1: C1-C2-C3-C4 60°; C9-C11-C12-O13 -72°; C11-C12-O13-H31 36°; hydrogen bond O13-H···N8 2.02 Å | 0.00
2: C1-C2-C3-C4 -69°; C9-C11-C12-O13 168°; C11-C12-O13-H31 172° | 1.12
3: C1-C2-C3-C4 -66°; C9-C11-C12-O13 -70°; C11-C12-O13-H31 32°; hydrogen bond O13-H···N8 2.01 Å | 2.39
4: C1-C2-C3-C4 150°; C9-C11-C12-O13 -72°; C11-C12-O13-H31 32°; hydrogen bond O13-H···N8 2.05 Å | 6.14
5: C1-C2-C3-C4 59°; C9-C11-C12-O13 -67°; C11-C12-O13-H31 35°; hydrogen bond O13-H···N8 1.91 Å | 8.46

### CC[C@H]1C[C@H]2CNCN[C@H]2S1

1: C1-C2-C3-C4 179°; C4 on C5 axial; S11 on C10 equatorial | 0.00
2: C1-C2-C3-C4 178°; C4 on C5 axial; S11 on C10 equatorial | 0.68
3: C1-C2-C3-C4 65°; C4 on C5 axial; S11 on C10 equatorial | 1.49
4: C1-C2-C3-C4 -57°; C4 on C5 axial; S11 on C10 equatorial | 4.38
5: C1-C2-C3-C4 177°; C4 on C5 equatorial; S11 on C10 axial | 11.65

### CC[C@H]1C[C@H]2CNCN[C@@H]2S1

1: C1-C2-C3-C4 176°; C4 on C5 equatorial; S11 on C10 equatorial | 0.00
2: C1-C2-C3-C4 176°; C4 on C5 equatorial; S11 on C10 equatorial | 2.64
3: C1-C2-C3-C4 -60°; C4 on C5 equatorial; S11 on C10 equatorial | 4.92
4: C1-C2-C3-C4 177° | 26.52
5: C1-C2-C3-C4 177° | 30.95

### CC[C@H]1C[C@H]2CSCC[C@@H]2SCO1

1: C1-C2-C3-C4 176°; C4 on C5 equatorial; S11 on C10 equatorial | 0.00
2: C1-C2-C3-C4 62°; C4 on C5 equatorial; S11 on C10 equatorial | 2.47
3: C1-C2-C3-C4 174°; C4 on C5 equatorial; S11 on C10 equatorial | 10.87
4: C1-C2-C3-C4 64°; C4 on C5 equatorial; S11 on C10 equatorial | 12.49
5: C1-C2-C3-C4 61° | 16.64